Distorted molecules, computed forces (eV/Å, ±0.009) and positions (Å). Atoms in the order of the SMILES, hydrogens last

CO/C(Cc1ccncc1)=N\CCC#N

Energy above the relaxed shape: 0.648 eV

atom	Fx (eV/Å)	Fy (eV/Å)	Fz (eV/Å)	x (Å)	y (Å)	z (Å)
C1	-1.139	0.326	-0.858	-0.862	0.662	1.847
O2	-1.961	-0.029	4.020	-1.198	0.181	0.486
C3	0.496	-0.263	-0.501	-0.412	0.453	-0.497
C4	3.595	0.138	-0.575	0.996	0.635	-0.209
C5	-0.217	0.274	-0.137	1.709	-0.626	0.335
C6	-0.768	-0.764	-0.681	1.473	-1.871	-0.224
C7	0.711	1.055	1.157	2.105	-3.003	0.293
N8	-0.576	-0.015	-0.982	2.972	-2.953	1.339
C9	1.267	-0.627	1.562	3.230	-1.736	1.817
C10	-0.985	0.204	-1.045	2.647	-0.577	1.374
N11	-0.649	0.610	-2.872	-0.828	0.387	-1.670
C12	0.857	1.088	2.714	-2.276	0.305	-1.938
C13	-0.223	-1.859	0.520	-2.849	1.759	-2.088
C14	-0.716	-1.772	-2.924	-2.611	2.554	-0.890
N15	0.633	1.801	2.820	-2.412	3.159	0.043
H16	0.604	0.122	-0.737	-1.685	0.344	2.523
H17	-0.060	-0.557	0.013	-0.812	1.766	1.827
H18	0.469	-0.265	0.310	0.070	0.235	2.146
H19	-0.832	-0.276	1.066	1.538	0.910	-1.170
H20	-0.344	-0.068	-0.146	1.215	1.448	0.494
H21	0.549	0.212	0.564	0.745	-2.002	-1.049
H22	-0.219	-0.626	-0.381	1.925	-3.975	-0.089
H23	-0.860	0.104	-1.035	3.963	-1.717	2.674
H24	0.391	0.748	0.616	2.866	0.370	1.788
H25	-0.319	0.040	-0.386	-2.752	-0.202	-1.091
H26	-0.307	-0.748	-1.414	-2.417	-0.221	-2.826
H27	0.263	0.793	-0.750	-2.326	2.160	-2.918
H28	0.343	0.356	0.062	-3.923	1.659	-2.299

C(=C\C1CCC1)/c1cccc(C2CC2)c1

Energy above the relaxed shape: 2.255 eV

atom	Fx (eV/Å)	Fy (eV/Å)	Fz (eV/Å)	x (Å)	y (Å)	z (Å)
C1	0.010	-0.035	0.064	-0.676	0.517	-1.331
C2	0.211	-0.086	-0.171	-1.399	0.734	-0.225
C3	2.185	-1.183	-1.016	-2.654	1.524	-0.190
C4	0.718	-2.387	-2.460	-3.919	0.895	0.452
C5	-5.613	1.365	9.858	-4.146	2.272	0.714
C6	2.909	1.052	-1.685	-2.791	2.674	0.842
C7	0.027	-0.003	-0.011	0.567	-0.257	-1.429
C8	-0.023	0.010	-0.008	1.037	-0.622	-2.693
C9	-0.006	0.007	-0.034	2.202	-1.367	-2.824
C10	0.018	-0.002	0.038	2.917	-1.748	-1.698
C11	-0.017	0.000	-0.021	2.478	-1.385	-0.422
C12	0.014	-0.006	-0.002	3.271	-1.789	0.765
C13	-0.066	0.031	-0.009	2.589	-2.158	2.058
C14	0.015	-0.016	0.005	3.369	-0.883	1.967
C15	-0.001	-0.002	0.006	1.306	-0.641	-0.306
H16	-0.006	0.010	-0.034	-1.041	0.929	-2.266
H17	-0.008	0.005	0.006	-1.079	0.312	0.724
H18	0.010	-0.013	0.026	-2.894	1.896	-1.187
H19	0.150	-0.172	-0.083	-4.626	0.399	-0.209
H20	-0.169	0.458	0.283	-3.636	0.212	1.253
H21	0.943	0.061	-2.986	-4.707	2.343	2.008
H22	-1.051	1.081	-1.874	-4.908	2.841	0.319
H23	0.239	-0.041	-0.057	-2.546	3.680	0.510
H24	-0.544	-0.117	0.142	-2.220	2.446	1.743
H25	0.011	-0.008	0.010	0.480	-0.323	-3.572
H26	-0.002	0.001	0.008	2.554	-1.648	-3.807
H27	-0.004	0.000	-0.002	3.828	-2.324	-1.802
H28	0.009	0.002	-0.001	4.161	-2.354	0.528
H29	0.027	-0.002	-0.002	1.510	-2.092	2.074
H30	0.015	-0.023	0.017	3.005	-2.971	2.631
H31	0.003	-0.001	-0.004	4.317	-0.828	2.478
H32	-0.007	0.013	0.003	2.820	0.045	1.919
H33	0.002	0.000	-0.003	0.963	-0.339	0.675